Conformers of O=[N+]([O-])[C@H]1CCC[C@@H]1CO, computed (gas phase, atoms numbered as in the SMILES, hydrogens last, ±0.4 kJ/mol)

| conformer | shape | relative energy (kJ/mol) |
| --- | --- | --- |
| 1 | O1-N2-C4-C5 -24°; C7-C8-C9-O10 -60°; C8-C9-O10-H21 -171° | 0.0 |
| 2 | O1-N2-C4-C5 151°; C7-C8-C9-O10 170°; C8-C9-O10-H21 70°; hydrogen bond O10-H···O1 2.10 Å | 4.3 |
| 3 | O1-N2-C4-C5 -30°; C7-C8-C9-O10 61°; C8-C9-O10-H21 173° | 4.9 |
| 4 | O1-N2-C4-C5 -29°; C7-C8-C9-O10 60°; C8-C9-O10-H21 75° | 5.9 |
| 5 | O1-N2-C4-C5 -62°; C7-C8-C9-O10 62°; C8-C9-O10-H21 73° | 8.9 |